**Bond lengths and angles of O=C(O)[C@@H]1CC[C@@H]([N+](=O)[O-])C1=O (computed, isolated molecules, atoms numbered as in the SMILES, hydrogens last)**

bond: length (Å)
- O1=C2: 1.202
- C2-O3: 1.340
- C2-C4: 1.506
- C4-C5: 1.526
- C5-C6: 1.534
- C6-C7: 1.517
- C7-N8: 1.488
- N8=O9: 1.222
- N8-O10: 1.219
- C7-C11: 1.539
- C11=O12: 1.196
- C11-C4: 1.536

angle: value (degrees)
- O1-C2-O3: 123.8
- O1-C2-C4: 124.3
- O3-C2-C4: 111.9
- C2-C4-C5: 114.6
- C2-C4-C11: 110.0
- C5-C4-C11: 104.2
- C4-C5-C6: 104.4
- C5-C6-C7: 102.7
- C6-C7-N8: 114.7
- C6-C7-C11: 104.5
- N8-C7-C11: 109.4
- C7-N8-O9: 116.7
- C7-N8-O10: 117.5
- O9-N8-O10: 125.8